Computed reaction enthalpies from bond strengths (gas phase, 298.15 K, bond dissociation enthalpies in kJ/mol, ±3 kJ/mol)

O=C(C[N+](=O)[O-])c1cccc([N+](=O)[O-])c1 + S -> O=C(CS)c1cccc([N+](=O)[O-])c1 + O=[NH+][O-]
Broken: C-N in O=C(C[N+](=O)[O-])c1cccc([N+](=O)[O-])c1 208.0, S-H in S 380.5
Formed: C-S in O=C(CS)c1cccc([N+](=O)[O-])c1 283.4, N-H in O=[NH+][O-] 294.5
ΔH = 588.5 - 577.9 = 10.6 kJ/mol